Geometry, calculated (isolated molecules, Å, at the energy minimum)

23
C9H13Br
C 0.5989 0.5844 -0.6062
H 2.2297 0.7458 -1.9740
C 2.7680 -0.4996 0.3874
C 1.1703 0.8125 -1.7900
H -1.2641 -1.4550 -0.4140
H -1.2671 1.5433 -0.9586
C -1.7810 -0.5320 -0.6756
H 1.5675 -1.5728 1.9320
C -1.4805 0.7243 1.0358
H -1.6546 1.6942 1.4971
H 3.5439 -0.2424 1.0914
C -2.6885 -0.0608 0.4801
H 1.1488 -1.9965 0.2071
C 1.5903 -1.2874 0.8913
Br 0.1933 1.2787 -3.3377
H -3.4631 0.6138 0.1185
H 3.1155 -0.7181 -0.6102
C 1.4398 0.1759 0.5508
H -0.9002 0.0993 1.7132
C -0.8791 0.6982 -0.3885
H -3.1411 -0.8167 1.1168
H -2.1993 -0.6203 -1.6752
H 1.3527 0.8311 1.4085

Structure: Br/C=C(\C1CCC1)C1CC1

20
C9H10O
C 0.5327 -2.2651 1.1549
C -0.3788 0.8064 -1.9628
O 0.2613 -0.0928 -2.4773
H -0.2236 -2.1964 1.9223
H 1.8028 -0.7849 2.1855
H 2.6920 -1.7916 0.9473
H -1.2274 1.7725 -0.2033
H -1.0311 0.9137 3.9747
C -0.4903 0.4430 1.8215
C -0.1365 0.1260 0.4683
C -0.7726 0.6863 2.9702
H -2.0852 1.9009 -2.6528
H -0.7742 1.7305 -3.8470
C 1.7486 -1.4171 1.3124
H 0.9801 -1.2464 -0.7644
C 0.7203 -1.0564 0.2617
C -0.6130 0.9353 -0.5078
H -0.6302 2.8692 -2.4832
H 0.6296 -3.2284 0.6795
C -1.0045 1.8951 -2.7997

Structure: C#C/C(=C/C(C)=O)C1CC1

20
C9H10O
C -2.0013 -0.9598 0.2077
H 2.2891 0.9603 -0.2848
C 1.5745 -2.0319 -1.2593
C -0.9305 0.0547 0.2980
C 1.2898 1.1475 0.0760
H 1.4335 3.2763 -0.5430
H 0.3849 1.8076 1.9848
O -3.1021 -0.6599 0.6393
H -0.9804 -2.8454 0.1615
C 0.7838 2.5639 -0.0593
H -1.2846 0.9685 0.7597
H 2.0806 -2.8393 -1.7281
C -1.7565 -2.3175 -0.3906
H -0.2683 2.6787 -0.2731
C 1.1725 2.0441 1.2852
H 2.0908 2.3984 1.7268
H -1.4085 -2.2294 -1.4184
C 0.9613 -1.1384 -0.7258
H -2.6868 -2.8755 -0.3550
C 0.3583 -0.0030 -0.1017

Structure: C#C/C(=C\C(C)=O)C1CC1

25
C11H14
H 0.8811 -1.5735 -2.8298
H -0.8645 -0.1720 -3.9713
H 0.6879 1.2535 4.1878
H 2.9711 3.0655 -0.3965
C 0.1941 0.9454 3.2795
C 0.8243 0.3194 0.8532
H -1.9693 -1.5036 -3.5860
H -1.0913 -0.7296 2.6043
C 2.3523 2.2766 -0.0476
C 1.6421 1.3773 0.3357
H 1.9591 -0.1903 2.6322
C -1.2365 -0.8139 -3.1745
H -0.3851 -2.3094 -1.8260
C 0.0032 -0.3849 0.0550
C -1.6351 0.0121 -1.9336
H -0.4762 1.6733 2.8474
H -2.3456 -0.5329 -1.3109
H -0.5746 -1.1847 0.5075
H 0.0839 -1.1860 3.9155
C -0.1683 -0.5062 3.1164
C -0.0761 -1.4004 -2.3434
C -0.1902 -0.1749 -1.3990
C 0.9582 0.0754 2.3175
H -1.9903 1.0304 -2.0748
H 0.4461 0.6334 -1.7585

Structure: C#C/C(=C\C1CCC1)C1CC1

21
C9H12
H -0.0882 2.6887 0.2449
H -0.3145 0.9945 -1.5953
H -1.1256 -3.2761 3.0386
C -1.2969 0.1892 0.1162
C 2.0554 -1.3978 0.1736
H -2.0552 1.2084 -1.5711
C 1.8618 -0.1104 -0.5753
C -0.9364 -2.5773 2.2625
H 2.0579 -1.3549 1.2525
C -0.4646 -0.8467 0.3237
C -0.9965 2.6265 -0.3535
H -1.8375 2.8735 0.2942
C 0.7481 -1.1204 -0.5087
H 2.7015 -2.1468 -0.2569
C -0.7400 -1.7770 1.3787
H -0.9415 3.3806 -1.1370
H -2.1459 0.2927 0.7837
H 2.3750 0.0180 -1.5163
H 0.5594 -1.6834 -1.4137
C -1.1574 1.2281 -0.9479
H 1.7410 0.7908 0.0071

Structure: C#C/C(=C/CC)C1CC1

21
C9H12
C -0.9634 2.8044 0.4389
C 1.8393 -0.2184 0.4238
H -1.8397 -1.2991 -1.1150
H -0.7846 3.7929 0.8587
C 0.1251 -1.8633 -0.2463
C 0.1453 -2.0647 -1.7377
H -1.6229 -3.0851 -0.8461
C -1.1549 -2.1222 -0.9817
C -0.2407 1.7290 1.2469
H 0.5200 -2.6869 0.3343
H 0.3249 -1.1890 -2.3431
C 3.0281 -0.0165 0.5020
H -2.0395 2.6312 0.4337
H 0.8309 1.9238 1.2638
C 0.4411 -0.5182 0.3132
H -0.6198 2.8061 -0.5949
H -0.5891 1.7668 2.2825
H 4.0701 0.1714 0.5754
H -1.5340 0.0605 0.6095
H 0.5599 -2.9842 -2.1209
C -0.4960 0.3614 0.7031

Structure: C#C/C(=C\CC)C1CC1